**Enthalpies of isomers (computed, gas phase, 298.15 K)**

C5H8F3NO (±0.8 kJ/mol):

isomer	ΔH relative to the lowest isomer listed (kJ/mol)
COC[C@H]1C[N@@]1C(F)(F)F	15.7
COC[C@H]1C[N@]1C(F)(F)F	0.0

C13H14FN3O2S2 (±1.3 kJ/mol):

isomer	ΔH relative to the lowest isomer listed (kJ/mol)
C#C/C=C/c1csc(O[C@]23[C@H](F)CO[C@@]2(SC)[N@]3CN)n1	0.0
C#C/C=C\c1csc(O[C@]23[C@H](F)CO[C@@]2(SC)[N@]3CN)n1	4.2

C4H7O3P (±1.5 kJ/mol):

isomer	ΔH relative to the lowest isomer listed (kJ/mol)
CC(=O)[P@H]CC(=O)O	136.0
C#CCCP(=O)(O)O	0.0

C13H11ClF3NO2 (±1.3 kJ/mol):

isomer	ΔH relative to the lowest isomer listed (kJ/mol)
Oc1cnc(Cl)cc1C#C[C@H]1CC[C@@H](OC(F)(F)F)C1	1.8
Oc1cnc(Cl)cc1C#C[C@H]1CC[C@H](OC(F)(F)F)C1	0.0

C5H7BrO (±0.7 kJ/mol):

isomer	ΔH relative to the lowest isomer listed (kJ/mol)
Br[C@H]1C[C@H]1[C@H]1CO1	7.6
Br[C@H]1C[C@@H]1[C@H]1CO1	0.2
Br[C@H]1C[C@@H]1[C@@H]1CO1	0.0
Br[C@H]1C[C@H]1[C@@H]1CO1	7.4

C11H21N (±0.9 kJ/mol):

isomer	ΔH relative to the lowest isomer listed (kJ/mol)
C1CCC[C@H]2NCCC[C@@H]2CC1	0.0
C1CCC[C@H]2NCCC[C@H]2CC1	3.3